Bond strengths (calculated, gas phase, 298.15 K, some bonds left out, ±0.5 kcal/mol):

ON=Cc1cc(O)co1

| bond | radicals formed | bond dissociation enthalpy (kcal/mol) |
| --- | --- | --- |
| N-O | hydroxyl radical, [OH] + [N]=Cc1cc(O)co1 | 64.4 |
| O-H | [O]c1coc(C=NO)c1 + hydrogen atom, [H] | 82.3 |
| O-H | [O]N=Cc1cc(O)co1 + hydrogen atom, [H] | 83.6 |
| C-O | ON=Cc1c[c]co1 + hydroxyl radical, [OH] | 113.2 |
| C-H | ON=Cc1[c]c(O)co1 + hydrogen atom, [H] | 120.5 |
| C-C | [CH]=NO + Oc1c[c]oc1 | 120.5 |
| C-H | ON=Cc1cc(O)[c]o1 + hydrogen atom, [H] | 120.8 |

ON=Cc1cc[nH]c1

| bond | radicals formed | bond dissociation enthalpy (kcal/mol) |
| --- | --- | --- |
| N-O | hydroxyl radical, [OH] + [N]=Cc1cc[nH]c1 | 63.1 |
| O-H | [O]N=Cc1cc[nH]c1 + hydrogen atom, [H] | 83.0 |
| N-H | ON=CC1=C[N]C=C1 + hydrogen atom, [H] | 93.7 |
| C-H | ON=Cc1[c]c[nH]c1 + hydrogen atom, [H] | 119.8 |
| C-H | ON=Cc1c[c][nH]c1 + hydrogen atom, [H] | 120.1 |
| C-C | [CH]=NO + [c]1cc[nH]c1 | 120.2 |
| C-H | ON=Cc1[c][nH]cc1 + hydrogen atom, [H] | 120.4 |

ON=Cc1cc[nH]n1

| bond | radicals formed | bond dissociation enthalpy (kcal/mol) |
| --- | --- | --- |
| N-O | hydroxyl radical, [OH] + [N]=Cc1cc[nH]n1 | 62.9 |
| O-H | [O]N=Cc1cc[nH]n1 + hydrogen atom, [H] | 83.2 |
| N-H | ON=CC1=N[N]C=C1 + hydrogen atom, [H] | 103.3 |
| C-H | ON=[C]c1cc[nH]n1 + hydrogen atom, [H] | 106.6 |
| C-C | [CH]=NO + [c]1cc[nH]n1 | 117.8 |
| C-H | ON=Cc1c[c][nH]n1 + hydrogen atom, [H] | 119.7 |
| C-H | ON=Cc1[c]c[nH]n1 + hydrogen atom, [H] | 121.6 |

ON=Cc1ccc(O)c(CCCC2CCNC2)c1

| bond | radicals formed | bond dissociation enthalpy (kcal/mol) |
| --- | --- | --- |
| N-O | hydroxyl radical, [OH] + [N]=Cc1ccc(O)c(CCCC2CCNC2)c1 | 62.5 |
| C-C | [CH2]c1cc(C=NO)ccc1O + [CH2]CC1CCNC1 | 77.5 |
| O-H | [O]N=Cc1ccc(O)c(CCCC2CCNC2)c1 + hydrogen atom, [H] | 83.0 |
| O-H | [O]c1ccc(C=NO)cc1CCCC1CCNC1 + hydrogen atom, [H] | 83.3 |
| C-C | [CH2]CCc1cc(C=NO)ccc1O + [CH]1CCNC1 | 86.7 |
| C-H | ON=Cc1ccc(O)c([CH]CCC2CCNC2)c1 + hydrogen atom, [H] | 87.9 |
| C-C | [CH2]Cc1cc(C=NO)ccc1O + [CH2]C1CCNC1 | 90.1 |
| C-H | ON=Cc1ccc(O)c(CCCC2C[CH]NC2)c1 + hydrogen atom, [H] | 90.2 |
| C-H | ON=Cc1ccc(O)c(CCCC2[CH]NCC2)c1 + hydrogen atom, [H] | 90.7 |
| N-H | ON=Cc1ccc(O)c(CCCC2CC[N]C2)c1 + hydrogen atom, [H] | 91.9 |
| C-H | ON=Cc1ccc(O)c(CCC[C]2CCNC2)c1 + hydrogen atom, [H] | 96.0 |
| C-H | ON=Cc1ccc(O)c(CCCC2[CH]CNC2)c1 + hydrogen atom, [H] | 97.9 |
| C-H | ON=Cc1ccc(O)c(CC[CH]C2CCNC2)c1 + hydrogen atom, [H] | 98.8 |
| C-H | ON=Cc1ccc(O)c(C[CH]CC2CCNC2)c1 + hydrogen atom, [H] | 99.4 |
| C-C | ON=Cc1c[c]c(O)cc1 + [CH2]CCC1CCNC1 | 104.3 |
| C-O | ON=Cc1cc[c]c(CCCC2CCNC2)c1 + hydroxyl radical, [OH] | 112.1 |
| C-H | ON=Cc1c[c]c(O)c(CCCC2CCNC2)c1 + hydrogen atom, [H] | 113.1 |
| C-H | ON=Cc1[c]c(CCCC2CCNC2)c(O)cc1 + hydrogen atom, [H] | 113.1 |
| C-C | [CH]=NO + Oc1cc[c]cc1CCCC1CCNC1 | 113.4 |
| C-H | ON=Cc1[c]cc(O)c(CCCC2CCNC2)c1 + hydrogen atom, [H] | 113.4 |

ON=Cc1ccc[nH]1

| bond | radicals formed | bond dissociation enthalpy (kcal/mol) |
| --- | --- | --- |
| N-O | hydroxyl radical, [OH] + [N]=Cc1ccc[nH]1 | 64.3 |
| O-H | [O]N=Cc1ccc[nH]1 + hydrogen atom, [H] | 84.6 |
| N-H | ON=CC1=CC=C[N]1 + hydrogen atom, [H] | 92.8 |
| C-H | ON=Cc1[c]cc[nH]1 + hydrogen atom, [H] | 119.5 |
| C-H | ON=Cc1cc[c][nH]1 + hydrogen atom, [H] | 119.6 |
| C-H | ON=Cc1c[c]c[nH]1 + hydrogen atom, [H] | 119.7 |
| C-C | [CH]=NO + [c]1ccc[nH]1 | 123.6 |

ON=Cc1cccc(C(=NO)OC(F)(F)F)c1

| bond | radicals formed | bond dissociation enthalpy (kcal/mol) |
| --- | --- | --- |
| N-O | [N]=C(OC(F)(F)F)c1cccc(C=NO)c1 + hydroxyl radical, [OH] | 62.7 |
| N-O | hydroxyl radical, [OH] + [N]=Cc1cccc(C(=NO)OC(F)(F)F)c1 | 63.1 |
| C-O | [O]C(=NO)c1cccc(C=NO)c1 + F[C](F)F | 68.6 |
| O-H | [O]N=Cc1cccc(C(=NO)OC(F)(F)F)c1 + hydrogen atom, [H] | 84.7 |
| O-H | [O]N=C(OC(F)(F)F)c1cccc(C=NO)c1 + hydrogen atom, [H] | 86.5 |
| C-O | ON=[C]c1cccc(C=NO)c1 + [O]C(F)(F)F | 100.0 |
| C-C | [CH]=NO + ON=C(OC(F)(F)F)c1c[c]ccc1 | 112.4 |
| C-H | ON=Cc1c[c]cc(C(=NO)OC(F)(F)F)c1 + hydrogen atom, [H] | 113.2 |
| C-H | ON=Cc1[c]ccc(C(=NO)OC(F)(F)F)c1 + hydrogen atom, [H] | 113.8 |
| C-H | ON=Cc1cc[c]c(C(=NO)OC(F)(F)F)c1 + hydrogen atom, [H] | 114.2 |
| C-H | ON=Cc1[c]c(C(=NO)OC(F)(F)F)ccc1 + hydrogen atom, [H] | 114.5 |
| C-C | ON=Cc1c[c]ccc1 + ON=[C]OC(F)(F)F | 114.7 |
| C-F | ON=Cc1cccc(C(=NO)O[C](F)F)c1 + fluorine atom, [F] | 126.2 |